Enthalpies of homolysis (calculated, gas phase, 298.15 K, ±1.9 kJ/mol):

**OCc1ccc(CO)s1**

{"bond": "C-H", "radicals_formed": "OCc1[c]cc(CO)s1 + hydrogen atom, [H]", "enthalpy_of_homolysis_kj_per_mol": 482.9}
{"bond": "O-H", "radicals_formed": "[O]Cc1ccc(CO)s1 + hydrogen atom, [H]", "enthalpy_of_homolysis_kj_per_mol": 444.9}
{"bond": "C-C", "radicals_formed": "[CH2]O + OCc1cc[c]s1", "enthalpy_of_homolysis_kj_per_mol": 434.3}
{"bond": "C-H", "radicals_formed": "O[CH]c1ccc(CO)s1 + hydrogen atom, [H]", "enthalpy_of_homolysis_kj_per_mol": 344.2}
{"bond": "C-O", "radicals_formed": "hydroxyl radical, [OH] + [CH2]c1ccc(CO)s1", "enthalpy_of_homolysis_kj_per_mol": 327.8}

**Oc1ccc(Br)s1**

{"bond": "C-H", "radicals_formed": "Oc1c[c]c(Br)s1 + hydrogen atom, [H]", "enthalpy_of_homolysis_kj_per_mol": 487.3}
{"bond": "C-H", "radicals_formed": "Oc1[c]cc(Br)s1 + hydrogen atom, [H]", "enthalpy_of_homolysis_kj_per_mol": 486.5}
{"bond": "C-O", "radicals_formed": "hydroxyl radical, [OH] + Brc1cc[c]s1", "enthalpy_of_homolysis_kj_per_mol": 461.5}
{"bond": "C-Br", "radicals_formed": "Oc1cc[c]s1 + bromine atom, [Br]", "enthalpy_of_homolysis_kj_per_mol": 350.3}
{"bond": "O-H", "radicals_formed": "[O]c1ccc(Br)s1 + hydrogen atom, [H]", "enthalpy_of_homolysis_kj_per_mol": 289.6}